**Tautomeric equilibria (computed, isolated molecules, 298.15 K, ±0.4 kcal/mol)**

tautomer A       tautomer B       ΔH (A to B) (kcal/mol)  ΔG (A to B) (kcal/mol)
N#CC(CC=O)C(F)F  N#CC(C=CO)C(F)F  8.2                     8.2
N#CC(CF)C(N)=O   N#CC(CF)=C(N)O   11.6                    11.8
N#CC(CF)C(N)=O   N#CC(CF)C(=N)O   13.5                    13.7